**Bond lengths and angles of C=CC[C@H](OC(F)(F)F)C(=O)O (computed, isolated molecules, atoms numbered as in the SMILES, hydrogens last)**

bond: length (Å)
C1=C2: 1.332
C2-C3: 1.498
C3-C4: 1.526
C4-O5: 1.431
O5-C6: 1.340
C6-F7: 1.336
C6-F8: 1.340
C6-F9: 1.317
C4-C10: 1.519
C10=O11: 1.202
C10-O12: 1.335

angle: value (degrees)
C1-C2-C3: 123.3
C2-C3-C4: 112.5
C3-C4-O5: 107.7
C3-C4-C10: 109.6
O5-C4-C10: 112.5
C4-O5-C6: 115.1
O5-C6-F7: 112.7
O5-C6-F8: 112.1
O5-C6-F9: 108.4
F7-C6-F8: 106.4
F7-C6-F9: 108.8
F8-C6-F9: 108.3
C4-C10-O11: 121.4
C4-C10-O12: 114.1